## Bond strengths (calculated, isolated molecules, 298.15 K, some bonds left out, ±0.5 kcal/mol)

### CC(=O)OC(=O)CN(C)C

| bond | radicals formed | bond dissociation enthalpy (kcal/mol) |
| --- | --- | --- |
| C-H | [CH2]C(=O)OC(=O)CN(C)C + hydrogen atom ([H]) | 100.6 |
| C-H | [CH2]N(C)CC(=O)OC(C)=O + hydrogen atom ([H]) | 94.9 |
| C-C | methyl radical ([CH3]) + CN(C)CC(=O)O[C]=O | 92.9 |
| C-O | CC([O])=O + CN(C)C[C]=O | 89.5 |
| C-C | CC(=O)O[C]=O + [CH2]N(C)C | 82.3 |
| C-H | CC(=O)OC(=O)[CH]N(C)C + hydrogen atom ([H]) | 80.2 |
| C-N | C[N]CC(=O)OC(C)=O + methyl radical ([CH3]) | 79.6 |
| C-N | [CH2]C(=O)OC(C)=O + C[N]C | 75.9 |

### CC(=O)OC(=O)CS(C)(=O)=O

| bond | radicals formed | bond dissociation enthalpy (kcal/mol) |
| --- | --- | --- |
| C-H | [CH2]S(=O)(=O)CC(=O)OC(C)=O + hydrogen atom ([H]) | 105.2 |
| C-H | CC(=O)OC(=O)[CH]S(C)(=O)=O + hydrogen atom ([H]) | 100.5 |
| C-H | [CH2]C(=O)OC(=O)CS(C)(=O)=O + hydrogen atom ([H]) | 99.1 |
| C-C | methyl radical ([CH3]) + CS(=O)(=O)CC(=O)O[C]=O | 93.6 |
| C-O | acetyl radical (C[C]=O) + CS(=O)(=O)CC([O])=O | 92.9 |
| C-O | CC([O])=O + CS(=O)(=O)C[C]=O | 91.3 |
| C-C | CC(=O)O[C]=O + [CH2]S(C)(=O)=O | 90.2 |
| C-S | CC(=O)OC(=O)C[S](=O)=O + methyl radical ([CH3]) | 74.1 |
| C-S | [CH2]C(=O)OC(C)=O + C[S](=O)=O | 65.1 |

### CC(=O)OC(=O)Cc1ccc(C(F)(F)F)cc1

| bond | radicals formed | bond dissociation enthalpy (kcal/mol) |
| --- | --- | --- |
| C-F | CC(=O)OC(=O)Cc1ccc([C](F)F)cc1 + fluorine atom ([F]) | 119.0 |
| C-H | CC(=O)OC(=O)Cc1c[c]c(C(F)(F)F)cc1 + hydrogen atom ([H]) | 114.3 |
| C-H | CC(=O)OC(=O)Cc1[c]cc(C(F)(F)F)cc1 + hydrogen atom ([H]) | 113.5 |
| C-C | CC(=O)OC(=O)Cc1cc[c]cc1 + F[C](F)F | 110.4 |
| C-C | [CH2]C(=O)OC(C)=O + FC(F)(F)c1cc[c]cc1 | 98.9 |
| C-H | [CH2]C(=O)OC(=O)Cc1ccc(C(F)(F)F)cc1 + hydrogen atom ([H]) | 98.8 |
| C-C | methyl radical ([CH3]) + O=[C]OC(=O)Cc1ccc(C(F)(F)F)cc1 | 92.6 |
| C-O | acetyl radical (C[C]=O) + [O]C(=O)Cc1ccc(C(F)(F)F)cc1 | 91.2 |
| C-O | CC([O])=O + O=[C]Cc1ccc(C(F)(F)F)cc1 | 90.4 |
| C-H | CC(=O)OC(=O)[CH]c1ccc(C(F)(F)F)cc1 + hydrogen atom ([H]) | 85.7 |
| C-C | CC(=O)O[C]=O + [CH2]c1ccc(C(F)(F)F)cc1 | 77.5 |

### CC(=O)OC(=O)Cc1cccs1

| bond | radicals formed | bond dissociation enthalpy (kcal/mol) |
| --- | --- | --- |
| C-H | CC(=O)OC(=O)Cc1cc[c]s1 + hydrogen atom ([H]) | 117.8 |
| C-H | CC(=O)OC(=O)Cc1[c]ccs1 + hydrogen atom ([H]) | 116.2 |
| C-H | CC(=O)OC(=O)Cc1c[c]cs1 + hydrogen atom ([H]) | 115.6 |
| C-C | [CH2]C(=O)OC(C)=O + [c]1cccs1 | 103.5 |
| C-H | [CH2]C(=O)OC(=O)Cc1cccs1 + hydrogen atom ([H]) | 98.9 |
| C-C | methyl radical ([CH3]) + O=[C]OC(=O)Cc1cccs1 | 92.9 |
| C-O | acetyl radical (C[C]=O) + [O]C(=O)Cc1cccs1 | 91.2 |
| C-O | CC([O])=O + O=[C]Cc1cccs1 | 90.7 |
| C-H | CC(=O)OC(=O)[CH]c1cccs1 + hydrogen atom ([H]) | 81.3 |
| C-C | CC(=O)O[C]=O + [CH2]c1cccs1 | 75.0 |

### acetic anhydride (CC(=O)OC(C)=O)

| bond | radicals formed | bond dissociation enthalpy (kcal/mol) |
| --- | --- | --- |
| C-H | [CH2]C(=O)OC(C)=O + hydrogen atom ([H]) | 97.7 |
| C-C | methyl radical ([CH3]) + CC(=O)O[C]=O | 90.5 |
| C-O | acetyl radical (C[C]=O) + CC([O])=O | 89.2 |

### CC(=O)OCC(=O)C(C)=O

| bond | radicals formed | bond dissociation enthalpy (kcal/mol) |
| --- | --- | --- |
| C-O | acetyl radical (C[C]=O) + CC(=O)C(=O)C[O] | 101.9 |
| C-H | [CH2]C(=O)OCC(=O)C(C)=O + hydrogen atom ([H]) | 98.8 |
| C-C | methyl radical ([CH3]) + CC(=O)C(=O)CO[C]=O | 96.4 |
| C-H | [CH2]C(=O)C(=O)COC(C)=O + hydrogen atom ([H]) | 95.2 |
| C-H | CC(=O)O[CH]C(=O)C(C)=O + hydrogen atom ([H]) | 88.6 |
| C-C | CC(=O)OCC(=O)[C]=O + methyl radical ([CH3]) | 86.0 |
| C-C | [CH2]OC(C)=O + CC(=O)[C]=O | 81.7 |
| C-O | CC([O])=O + [CH2]C(=O)C(C)=O | 79.8 |
| C-C | CC(=O)OC[C]=O + acetyl radical (C[C]=O) | 74.1 |

### CC(=O)OCC(=O)CC#N

| bond | radicals formed | bond dissociation enthalpy (kcal/mol) |
| --- | --- | --- |
| C-C | [CH2]C(=O)COC(C)=O + [C]#N | 112.6 |
| C-O | acetyl radical (C[C]=O) + N#CCC(=O)C[O] | 100.6 |
| C-H | [CH2]C(=O)OCC(=O)CC#N + hydrogen atom ([H]) | 98.8 |
| C-C | methyl radical ([CH3]) + N#CCC(=O)CO[C]=O | 97.2 |
| C-H | CC(=O)O[CH]C(=O)CC#N + hydrogen atom ([H]) | 89.9 |
| C-H | CC(=O)OCC(=O)[CH]C#N + hydrogen atom ([H]) | 89.9 |
| C-C | [CH2]OC(C)=O + N#CC[C]=O | 84.1 |
| C-O | CC([O])=O + [CH2]C(=O)CC#N | 80.6 |
| C-C | CC(=O)OC[C]=O + [CH2]C#N | 75.4 |

### CC(=O)OCC(=O)CCl

| bond | radicals formed | bond dissociation enthalpy (kcal/mol) |
| --- | --- | --- |
| C-O | acetyl radical (C[C]=O) + [O]CC(=O)CCl | 100.5 |
| C-H | [CH2]C(=O)OCC(=O)CCl + hydrogen atom ([H]) | 98.8 |
| C-C | methyl radical ([CH3]) + O=[C]OCC(=O)CCl | 96.8 |
| C-H | CC(=O)O[CH]C(=O)CCl + hydrogen atom ([H]) | 91.1 |
| C-H | CC(=O)OCC(=O)[CH]Cl + hydrogen atom ([H]) | 90.1 |
| C-C | [CH2]OC(C)=O + O=[C]CCl | 82.0 |
| C-O | CC([O])=O + [CH2]C(=O)CCl | 81.0 |
| C-C | CC(=O)OC[C]=O + [CH2]Cl | 80.7 |
| C-Cl | [CH2]C(=O)COC(C)=O + chlorine atom ([Cl]) | 76.3 |